Acidities, calculated (isolated molecules, 298.15 K, from a machine-learned potential, ±2 kJ/mol)

**CCC(O)C(C)c1ncc(C)c(O)n1**

ion formed: atom, deprotonation enthalpy (kJ/mol)
CCC(O)C(C)c1ncc(C)c([O-])n1: O, 1386.4
CCC([O-])C(C)c1ncc(C)c(O)n1: O, 1549.8

**CCC(O)C1CCC1**

CCC([O-])C1CCC1: O, 1555.2

**CCC(O)C1CNCO1**

CCC([O-])C1CNCO1: O, 1526.8
CCC(O)C1C[N-]CO1: N, 1576.8